Computed conformers (gas phase, atoms numbered as in the SMILES, hydrogens last, from a machine-learned potential, ±0.1 kcal/mol)

CC(C)CCOc1c(NN)cccc1[C@@H](CO)C1CCCC1:

conformer: shape | relative energy (kcal/mol)
1: C1-C2-C4-C5 61°; C2-C4-C5-O6 176°; C4-C5-O6-C7 179°; C5-O6-C7-C8 -88°; C7-C8-N9-N10 -158° | 0.00
2: C1-C2-C4-C5 81°; C2-C4-C5-O6 -65°; C4-C5-O6-C7 -164°; C5-O6-C7-C8 77°; C7-C8-N9-N10 160° | 0.23
3: C1-C2-C4-C5 -153°; C2-C4-C5-O6 -66°; C4-C5-O6-C7 172°; C5-O6-C7-C8 -93°; C7-C8-N9-N10 -158° | 0.40
4: C1-C2-C4-C5 63°; C2-C4-C5-O6 176°; C4-C5-O6-C7 177°; C5-O6-C7-C8 -91°; C7-C8-N9-N10 152° | 0.41
5: C1-C2-C4-C5 60°; C2-C4-C5-O6 173°; C4-C5-O6-C7 179°; C5-O6-C7-C8 -91°; C7-C8-N9-N10 152° | 1.96

C[Si](C)(C)[C@@H]1C[C@H]1c1ccc(F)cc1:

1: C1-Si2-C5-C6 144°; C6-C7-C8-C9 30° | 0.00
2: C1-Si2-C5-C6 -80°; C6-C7-C8-C9 -53° | 0.79

CN(CCO)c1conn1:

1: C1-N2-C3-C4 78°; N2-C3-C4-O5 -64°; C3-C4-O5-H18 177°; C1-N2-C6-C7 10° | 0.00
2: C1-N2-C3-C4 -132°; N2-C3-C4-O5 58°; C3-C4-O5-H18 -58°; C1-N2-C6-C7 13° | 0.03
3: C1-N2-C3-C4 145°; N2-C3-C4-O5 -59°; C3-C4-O5-H18 51°; C1-N2-C6-C7 141° | 0.08
4: C1-N2-C3-C4 75°; N2-C3-C4-O5 -65°; C3-C4-O5-H18 -74°; C1-N2-C6-C7 10° | 0.93
5: C1-N2-C3-C4 77°; N2-C3-C4-O5 -69°; C3-C4-O5-H18 174°; C1-N2-C6-C7 -164° | 1.74

O[C@@H]1CCCOC[C@@H](/N=C/[C@@H]2C[C@H](Br)S2)C1:

1: H17-O1-C2-C3 64°; C7-C8-N9-C10 -134°; N9-C10-C11-C12 -137°; hydrogen bond O1-H···O6 2.01 Å | 0.00
2: H17-O1-C2-C3 -68°; C7-C8-N9-C10 -117°; N9-C10-C11-C12 -15° | 0.26
3: H17-O1-C2-C3 -67°; C7-C8-N9-C10 -121°; N9-C10-C11-C12 -134° | 0.35
4: H17-O1-C2-C3 65°; C7-C8-N9-C10 -120°; N9-C10-C11-C12 -8°; hydrogen bond O1-H···O6 2.05 Å | 0.39
5: H17-O1-C2-C3 -68°; C7-C8-N9-C10 -124°; N9-C10-C11-C12 -13° | 0.82

CC#C/C=C/C=N/COC:

1: C4-C5-C6-N7 179°; C6-N7-C8-O9 8°; N7-C8-O9-C10 83° | 0.00
2: C4-C5-C6-N7 -180°; C6-N7-C8-O9 0°; N7-C8-O9-C10 -179° | 0.13
3: C4-C5-C6-N7 179°; C6-N7-C8-O9 -128°; N7-C8-O9-C10 -68° | 0.92
4: C4-C5-C6-N7 178°; C6-N7-C8-O9 -131°; N7-C8-O9-C10 -69° | 0.92
5: C4-C5-C6-N7 -4°; C6-N7-C8-O9 127°; N7-C8-O9-C10 69° | 3.25

CC#C/C=C/C=N\COC:

1: C4-C5-C6-N7 180°; C6-N7-C8-O9 -173°; N7-C8-O9-C10 -65° | 0.00
2: C4-C5-C6-N7 -179°; C6-N7-C8-O9 -174°; N7-C8-O9-C10 -66° | 0.00
3: C4-C5-C6-N7 178°; C6-N7-C8-O9 60°; N7-C8-O9-C10 68° | 0.93
4: C4-C5-C6-N7 180°; C6-N7-C8-O9 180°; N7-C8-O9-C10 180° | 2.08
5: C4-C5-C6-N7 178°; C6-N7-C8-O9 60°; N7-C8-O9-C10 173° | 2.30